# Heats of reaction (computed, isolated molecules, 298.15 K, from a machine-learned potential, ±0.8 kcal/mol)

| reaction | type | heat of reaction (kcal/mol) |
| --- | --- | --- |
| CC(=O)NCOc1cccc([N+](=O)[O-])c1P(C)C + O (water) ⇌ CC(=O)NCOc1ccccc1P(C)C + O[N+](=O)[O-] (nitric acid) | reverse of the nitration of the aromatic ring with nitric acid | 24.2 |
| CC(=O)O (acetic acid) + CP(C)c1ccccc1OCN ⇌ CC(=O)NCOc1ccccc1P(C)C + O (water) | reverse of the hydrolysis of the C(=O)-N bond | -2.4 |
| CC(=O)NCOc1cc([N+](=O)[O-])ccc1P(C)C + O (water) ⇌ CC(=O)NCOc1ccccc1P(C)C + O[N+](=O)[O-] (nitric acid) | reverse of the nitration of the aromatic ring with nitric acid | 31.3 |
| CC(=O)NCOc1ccc(Cl)cc1P(C)C + Cl (hydrogen chloride) ⇌ CC(=O)NCOc1ccccc1P(C)C + ClCl (chlorine) | reverse of the chlorination of the aromatic ring | 31.2 |
| CC(=O)O (acetic acid) + Nc1cc2cccc(Br)c2[nH]1 ⇌ CC(=O)Nc1cc2cccc(Br)c2[nH]1 + O (water) | reverse of the hydrolysis of the C(=O)-N bond | -4.7 |
| CC(=O)Nc1cc2ccc([N+](=O)[O-])c(Br)c2[nH]1 + O (water) ⇌ CC(=O)Nc1cc2cccc(Br)c2[nH]1 + O[N+](=O)[O-] (nitric acid) | reverse of the nitration of the aromatic ring with nitric acid | 25.5 |
| CC(=O)Nc1cc2ccc(Cl)c(Br)c2[nH]1 + Cl (hydrogen chloride) ⇌ CC(=O)Nc1cc2cccc(Br)c2[nH]1 + ClCl (chlorine) | reverse of the chlorination of the aromatic ring | 27.6 |
| CC(=O)Nc1cc2cccc(Cl)c2[nH]1 + Br (hydrogen bromide) ⇌ CC(=O)Nc1cc2cccc(Br)c2[nH]1 + Cl (hydrogen chloride) | reverse of the exchange of bromine for chlorine | -1.5 |
| CC(=O)CCO + O (water) ⇌ CC(=O)CCOO + [H][H] (hydrogen) | reverse of the reduction of the hydroperoxide with hydrogen | 76.8 |
| CC(=O)CC(Cl)OO + Cl (hydrogen chloride) ⇌ CC(=O)CCOO + ClCl (chlorine) | reverse of the chlorination of a saturated carbon | 32.0 |
| CC(O)(O)CCOO ⇌ CC(=O)CCOO + O (water) | reverse of the hydration of the carbonyl group | 6.4 |
| CC (ethane) + O=CCCOO ⇌ CC(=O)CCOO + C (methane) | reverse of the exchange of groups with methane | -11.0 |